Bond dissociation enthalpies, calculated (gas phase, 298.15 K, ±0.6 kcal/mol)

C#CCCOCc1ccccc1:

{"bond": "C-H", "radicals_formed": "[C]#CCCOCc1ccccc1 + hydrogen atom, [H]", "bond_dissociation_enthalpy_kcal_per_mol": 133.3}
{"bond": "C-C", "radicals_formed": "[C]#C + [CH2]COCc1ccccc1", "bond_dissociation_enthalpy_kcal_per_mol": 125.8}
{"bond": "C-H", "radicals_formed": "C#CCCOCc1cc[c]cc1 + hydrogen atom, [H]", "bond_dissociation_enthalpy_kcal_per_mol": 112.9}
{"bond": "C-H", "radicals_formed": "C#CCCOCc1[c]cccc1 + hydrogen atom, [H]", "bond_dissociation_enthalpy_kcal_per_mol": 112.7}
{"bond": "C-H", "radicals_formed": "C#CCCOCc1c[c]ccc1 + hydrogen atom, [H]", "bond_dissociation_enthalpy_kcal_per_mol": 112.6}
{"bond": "C-C", "radicals_formed": "C#CCCO[CH2] + phenyl radical, [c]1ccccc1", "bond_dissociation_enthalpy_kcal_per_mol": 99.3}
{"bond": "C-H", "radicals_formed": "C#CC[CH]OCc1ccccc1 + hydrogen atom, [H]", "bond_dissociation_enthalpy_kcal_per_mol": 96.7}
{"bond": "C-H", "radicals_formed": "C#C[CH]COCc1ccccc1 + hydrogen atom, [H]", "bond_dissociation_enthalpy_kcal_per_mol": 89.8}
{"bond": "C-O", "radicals_formed": "C#CC[CH2] + [O]Cc1ccccc1", "bond_dissociation_enthalpy_kcal_per_mol": 87.0}
{"bond": "C-H", "radicals_formed": "C#CCCO[CH]c1ccccc1 + hydrogen atom, [H]", "bond_dissociation_enthalpy_kcal_per_mol": 84.7}
{"bond": "C-C", "radicals_formed": "C#C[CH2] + [CH2]OCc1ccccc1", "bond_dissociation_enthalpy_kcal_per_mol": 76.4}
{"bond": "C-O", "radicals_formed": "C#CCC[O] + benzyl radical, [CH2]c1ccccc1", "bond_dissociation_enthalpy_kcal_per_mol": 73.1}

Cc1ccc2ccc(C#N)nc2c1:

{"bond": "C-C", "radicals_formed": "Cc1ccc2cc[c]nc2c1 + [C]#N", "bond_dissociation_enthalpy_kcal_per_mol": 125.2}
{"bond": "C-H", "radicals_formed": "Cc1[c]c2nc(C#N)ccc2cc1 + hydrogen atom, [H]", "bond_dissociation_enthalpy_kcal_per_mol": 115.4}
{"bond": "C-H", "radicals_formed": "Cc1ccc2c[c]c(C#N)nc2c1 + hydrogen atom, [H]", "bond_dissociation_enthalpy_kcal_per_mol": 114.8}
{"bond": "C-H", "radicals_formed": "Cc1c[c]c2ccc(C#N)nc2c1 + hydrogen atom, [H]", "bond_dissociation_enthalpy_kcal_per_mol": 113.1}
{"bond": "C-H", "radicals_formed": "Cc1ccc2[c]cc(C#N)nc2c1 + hydrogen atom, [H]", "bond_dissociation_enthalpy_kcal_per_mol": 113.1}
{"bond": "C-H", "radicals_formed": "Cc1[c]cc2ccc(C#N)nc2c1 + hydrogen atom, [H]", "bond_dissociation_enthalpy_kcal_per_mol": 113.0}
{"bond": "C-C", "radicals_formed": "methyl radical, [CH3] + N#Cc1ccc2cc[c]cc2n1", "bond_dissociation_enthalpy_kcal_per_mol": 104.4}
{"bond": "C-H", "radicals_formed": "[CH2]c1ccc2ccc(C#N)nc2c1 + hydrogen atom, [H]", "bond_dissociation_enthalpy_kcal_per_mol": 89.4}

CCc1cc2cccc(O)c2[nH]1:

{"bond": "C-H", "radicals_formed": "CCc1[c]c2cccc(O)c2[nH]1 + hydrogen atom, [H]", "bond_dissociation_enthalpy_kcal_per_mol": 119.8}
{"bond": "C-H", "radicals_formed": "CCc1cc2[c]ccc(O)c2[nH]1 + hydrogen atom, [H]", "bond_dissociation_enthalpy_kcal_per_mol": 113.9}
{"bond": "C-H", "radicals_formed": "CCc1cc2cc[c]c(O)c2[nH]1 + hydrogen atom, [H]", "bond_dissociation_enthalpy_kcal_per_mol": 113.8}
{"bond": "C-H", "radicals_formed": "CCc1cc2c[c]cc(O)c2[nH]1 + hydrogen atom, [H]", "bond_dissociation_enthalpy_kcal_per_mol": 112.9}
{"bond": "C-O", "radicals_formed": "CCc1cc2ccc[c]c2[nH]1 + hydroxyl radical, [OH]", "bond_dissociation_enthalpy_kcal_per_mol": 111.8}
{"bond": "C-C", "radicals_formed": "ethyl radical, [CH2]C + Oc1cccc2c[c][nH]c12", "bond_dissociation_enthalpy_kcal_per_mol": 110.1}
{"bond": "C-H", "radicals_formed": "[CH2]Cc1cc2cccc(O)c2[nH]1 + hydrogen atom, [H]", "bond_dissociation_enthalpy_kcal_per_mol": 101.3}
{"bond": "N-H", "radicals_formed": "CCC1=Cc2cccc(O)c2[N]1 + hydrogen atom, [H]", "bond_dissociation_enthalpy_kcal_per_mol": 87.2}
{"bond": "C-H", "radicals_formed": "C[CH]c1cc2cccc(O)c2[nH]1 + hydrogen atom, [H]", "bond_dissociation_enthalpy_kcal_per_mol": 85.0}
{"bond": "O-H", "radicals_formed": "CCc1cc2cccc([O])c2[nH]1 + hydrogen atom, [H]", "bond_dissociation_enthalpy_kcal_per_mol": 79.7}
{"bond": "C-C", "radicals_formed": "methyl radical, [CH3] + [CH2]c1cc2cccc(O)c2[nH]1", "bond_dissociation_enthalpy_kcal_per_mol": 74.9}

CN(C)c1cccc(S(=O)(=O)NCC#N)c1:

{"bond": "C-H", "radicals_formed": "CN(C)c1cc[c]c(S(=O)(=O)NCC#N)c1 + hydrogen atom, [H]", "bond_dissociation_enthalpy_kcal_per_mol": 115.0}
{"bond": "C-H", "radicals_formed": "CN(C)c1[c]c(S(=O)(=O)NCC#N)ccc1 + hydrogen atom, [H]", "bond_dissociation_enthalpy_kcal_per_mol": 112.9}
{"bond": "C-H", "radicals_formed": "CN(C)c1c[c]cc(S(=O)(=O)NCC#N)c1 + hydrogen atom, [H]", "bond_dissociation_enthalpy_kcal_per_mol": 112.8}
{"bond": "C-C", "radicals_formed": "[CH2]NS(=O)(=O)c1cccc(N(C)C)c1 + [C]#N", "bond_dissociation_enthalpy_kcal_per_mol": 111.9}
{"bond": "C-H", "radicals_formed": "CN(C)c1[c]ccc(S(=O)(=O)NCC#N)c1 + hydrogen atom, [H]", "bond_dissociation_enthalpy_kcal_per_mol": 111.7}
{"bond": "N-H", "radicals_formed": "CN(C)c1cccc(S(=O)(=O)[N]CC#N)c1 + hydrogen atom, [H]", "bond_dissociation_enthalpy_kcal_per_mol": 102.7}
{"bond": "C-N", "radicals_formed": "C[N]C + N#CCNS(=O)(=O)c1c[c]ccc1", "bond_dissociation_enthalpy_kcal_per_mol": 96.5}
{"bond": "C-H", "radicals_formed": "[CH2]N(C)c1cccc(S(=O)(=O)NCC#N)c1 + hydrogen atom, [H]", "bond_dissociation_enthalpy_kcal_per_mol": 90.9}
{"bond": "C-S", "radicals_formed": "CN(C)c1c[c]ccc1 + N#CCN[S](=O)=O", "bond_dissociation_enthalpy_kcal_per_mol": 87.7}
{"bond": "C-H", "radicals_formed": "CN(C)c1cccc(S(=O)(=O)N[CH]C#N)c1 + hydrogen atom, [H]", "bond_dissociation_enthalpy_kcal_per_mol": 86.3}
{"bond": "C-N", "radicals_formed": "CN(C)c1cccc(S([NH])(=O)=O)c1 + [CH2]C#N", "bond_dissociation_enthalpy_kcal_per_mol": 78.6}
{"bond": "N-S", "radicals_formed": "CN(C)c1cccc([S](=O)=O)c1 + N#CC[NH]", "bond_dissociation_enthalpy_kcal_per_mol": 73.7}
{"bond": "C-N", "radicals_formed": "methyl radical, [CH3] + C[N]c1cccc(S(=O)(=O)NCC#N)c1", "bond_dissociation_enthalpy_kcal_per_mol": 72.0}

CC(=O)OCC=CCS:

{"bond": "C-H", "radicals_formed": "CC(=O)OC[C]=CCS + hydrogen atom, [H]", "bond_dissociation_enthalpy_kcal_per_mol": 109.5}
{"bond": "C-H", "radicals_formed": "CC(=O)OCC=[C]CS + hydrogen atom, [H]", "bond_dissociation_enthalpy_kcal_per_mol": 109.1}
{"bond": "C-C", "radicals_formed": "[CH2]OC(C)=O + [CH]=CCS", "bond_dissociation_enthalpy_kcal_per_mol": 100.8}
{"bond": "C-O", "radicals_formed": "acetyl radical, C[C]=O + [O]CC=CCS", "bond_dissociation_enthalpy_kcal_per_mol": 100.5}
{"bond": "C-H", "radicals_formed": "[CH2]C(=O)OCC=CCS + hydrogen atom, [H]", "bond_dissociation_enthalpy_kcal_per_mol": 98.6}
{"bond": "C-C", "radicals_formed": "[CH]=CCOC(C)=O + [CH2]S", "bond_dissociation_enthalpy_kcal_per_mol": 95.9}
{"bond": "C-C", "radicals_formed": "methyl radical, [CH3] + O=[C]OCC=CCS", "bond_dissociation_enthalpy_kcal_per_mol": 94.5}
{"bond": "S-H", "radicals_formed": "CC(=O)OCC=CC[S] + hydrogen atom, [H]", "bond_dissociation_enthalpy_kcal_per_mol": 88.0}
{"bond": "C-H", "radicals_formed": "CC(=O)O[CH]C=CCS + hydrogen atom, [H]", "bond_dissociation_enthalpy_kcal_per_mol": 83.4}
{"bond": "C-H", "radicals_formed": "CC(=O)OCC=C[CH]S + hydrogen atom, [H]", "bond_dissociation_enthalpy_kcal_per_mol": 83.0}
{"bond": "C-O", "radicals_formed": "CC([O])=O + [CH2]C=CCS", "bond_dissociation_enthalpy_kcal_per_mol": 73.6}
{"bond": "C-S", "radicals_formed": "[CH2]C=CCOC(C)=O + sulfanyl radical, [SH]", "bond_dissociation_enthalpy_kcal_per_mol": 60.7}

O=Cc1cc2cccc(C3CC3)c2[nH]1:

{"bond": "C-H", "radicals_formed": "O=Cc1[c]c2cccc(C3CC3)c2[nH]1 + hydrogen atom, [H]", "bond_dissociation_enthalpy_kcal_per_mol": 120.0}
{"bond": "C-C", "radicals_formed": "O=Cc1cc2ccc[c]c2[nH]1 + [CH]1CC1", "bond_dissociation_enthalpy_kcal_per_mol": 114.6}
{"bond": "C-H", "radicals_formed": "O=Cc1cc2[c]ccc(C3CC3)c2[nH]1 + hydrogen atom, [H]", "bond_dissociation_enthalpy_kcal_per_mol": 113.5}
{"bond": "C-H", "radicals_formed": "O=Cc1cc2cc[c]c(C3CC3)c2[nH]1 + hydrogen atom, [H]", "bond_dissociation_enthalpy_kcal_per_mol": 113.2}
{"bond": "C-H", "radicals_formed": "O=Cc1cc2c[c]cc(C3CC3)c2[nH]1 + hydrogen atom, [H]", "bond_dissociation_enthalpy_kcal_per_mol": 113.1}
{"bond": "C-H", "radicals_formed": "O=Cc1cc2cccc(C3[CH]C3)c2[nH]1 + hydrogen atom, [H]", "bond_dissociation_enthalpy_kcal_per_mol": 109.1}
{"bond": "C-C", "radicals_formed": "formyl radical, [CH]=O + [c]1cc2cccc(C3CC3)c2[nH]1", "bond_dissociation_enthalpy_kcal_per_mol": 109.1}
{"bond": "N-H", "radicals_formed": "O=CC1=Cc2cccc(C3CC3)c2[N]1 + hydrogen atom, [H]", "bond_dissociation_enthalpy_kcal_per_mol": 96.5}
{"bond": "C-H", "radicals_formed": "O=Cc1cc2cccc([C]3CC3)c2[nH]1 + hydrogen atom, [H]", "bond_dissociation_enthalpy_kcal_per_mol": 95.8}
{"bond": "C-H", "radicals_formed": "O=[C]c1cc2cccc(C3CC3)c2[nH]1 + hydrogen atom, [H]", "bond_dissociation_enthalpy_kcal_per_mol": 92.5}

CSC(NC(=O)c1ccccc1)c1ccccc1:

{"bond": "C-H", "radicals_formed": "CSC(NC(=O)c1ccccc1)c1[c]cccc1 + hydrogen atom, [H]", "bond_dissociation_enthalpy_kcal_per_mol": 112.9}
{"bond": "C-H", "radicals_formed": "CSC(NC(=O)c1ccccc1)c1cc[c]cc1 + hydrogen atom, [H]", "bond_dissociation_enthalpy_kcal_per_mol": 112.9}
{"bond": "C-H", "radicals_formed": "CSC(NC(=O)c1cc[c]cc1)c1ccccc1 + hydrogen atom, [H]", "bond_dissociation_enthalpy_kcal_per_mol": 112.8}
{"bond": "C-H", "radicals_formed": "CSC(NC(=O)c1ccccc1)c1c[c]ccc1 + hydrogen atom, [H]", "bond_dissociation_enthalpy_kcal_per_mol": 112.8}
{"bond": "C-H", "radicals_formed": "CSC(NC(=O)c1c[c]ccc1)c1ccccc1 + hydrogen atom, [H]", "bond_dissociation_enthalpy_kcal_per_mol": 112.8}
{"bond": "C-H", "radicals_formed": "CSC(NC(=O)c1[c]cccc1)c1ccccc1 + hydrogen atom, [H]", "bond_dissociation_enthalpy_kcal_per_mol": 110.8}
{"bond": "N-H", "radicals_formed": "CSC([N]C(=O)c1ccccc1)c1ccccc1 + hydrogen atom, [H]", "bond_dissociation_enthalpy_kcal_per_mol": 103.5}
{"bond": "C-C", "radicals_formed": "CSC(N[C]=O)c1ccccc1 + phenyl radical, [c]1ccccc1", "bond_dissociation_enthalpy_kcal_per_mol": 101.4}
{"bond": "C-H", "radicals_formed": "[CH2]SC(NC(=O)c1ccccc1)c1ccccc1 + hydrogen atom, [H]", "bond_dissociation_enthalpy_kcal_per_mol": 94.6}
{"bond": "C-N", "radicals_formed": "CSC([NH])c1ccccc1 + O=[C]c1ccccc1", "bond_dissociation_enthalpy_kcal_per_mol": 94.5}
{"bond": "C-C", "radicals_formed": "CS[CH]NC(=O)c1ccccc1 + phenyl radical, [c]1ccccc1", "bond_dissociation_enthalpy_kcal_per_mol": 93.7}
{"bond": "C-H", "radicals_formed": "CS[C](NC(=O)c1ccccc1)c1ccccc1 + hydrogen atom, [H]", "bond_dissociation_enthalpy_kcal_per_mol": 84.3}
{"bond": "C-N", "radicals_formed": "CS[CH]c1ccccc1 + [NH]C(=O)c1ccccc1", "bond_dissociation_enthalpy_kcal_per_mol": 78.4}
{"bond": "C-S", "radicals_formed": "methyl radical, [CH3] + O=C(NC([S])c1ccccc1)c1ccccc1", "bond_dissociation_enthalpy_kcal_per_mol": 75.1}
{"bond": "C-S", "radicals_formed": "C[S] + O=C(N[CH]c1ccccc1)c1ccccc1", "bond_dissociation_enthalpy_kcal_per_mol": 56.0}

NCCS(=O)(=O)NCC(N)=O:

{"bond": "N-H", "radicals_formed": "[NH]C(=O)CNS(=O)(=O)CCN + hydrogen atom, [H]", "bond_dissociation_enthalpy_kcal_per_mol": 115.4}
{"bond": "N-H", "radicals_formed": "NCCS(=O)(=O)[N]CC(N)=O + hydrogen atom, [H]", "bond_dissociation_enthalpy_kcal_per_mol": 102.0}
{"bond": "N-H", "radicals_formed": "[NH]CCS(=O)(=O)NCC(N)=O + hydrogen atom, [H]", "bond_dissociation_enthalpy_kcal_per_mol": 101.8}
{"bond": "C-H", "radicals_formed": "NC[CH]S(=O)(=O)NCC(N)=O + hydrogen atom, [H]", "bond_dissociation_enthalpy_kcal_per_mol": 101.6}
{"bond": "C-N", "radicals_formed": "NCCS(=O)(=O)NC[C]=O + amino radical, [NH2]", "bond_dissociation_enthalpy_kcal_per_mol": 99.1}
{"bond": "C-H", "radicals_formed": "N[CH]CS(=O)(=O)NCC(N)=O + hydrogen atom, [H]", "bond_dissociation_enthalpy_kcal_per_mol": 91.6}
{"bond": "C-H", "radicals_formed": "NCCS(=O)(=O)N[CH]C(N)=O + hydrogen atom, [H]", "bond_dissociation_enthalpy_kcal_per_mol": 90.0}
{"bond": "C-N", "radicals_formed": "[NH]S(=O)(=O)CCN + [CH2]C(N)=O", "bond_dissociation_enthalpy_kcal_per_mol": 87.4}
{"bond": "C-C", "radicals_formed": "[CH2]N + [CH2]S(=O)(=O)NCC(N)=O", "bond_dissociation_enthalpy_kcal_per_mol": 87.1}
{"bond": "C-N", "radicals_formed": "amino radical, [NH2] + [CH2]CS(=O)(=O)NCC(N)=O", "bond_dissociation_enthalpy_kcal_per_mol": 86.8}
{"bond": "C-C", "radicals_formed": "[CH2]NS(=O)(=O)CCN + N[C]=O", "bond_dissociation_enthalpy_kcal_per_mol": 83.1}
{"bond": "C-S", "radicals_formed": "[CH2]CN + NC(=O)CN[S](=O)=O", "bond_dissociation_enthalpy_kcal_per_mol": 77.3}
{"bond": "N-S", "radicals_formed": "NCC[S](=O)=O + [NH]CC(N)=O", "bond_dissociation_enthalpy_kcal_per_mol": 74.4}